**Computed enthalpies of isomers (gas phase, 298.15 K)**

C10H4F3N5OS (±1.3 kJ/mol):

isomer: enthalpy above the lowest of these (kJ/mol)
FC(F)(F)c1ccc2sc(/N=N\c3ncon3)nc2c1: 44
FC(F)(F)c1ccc2sc(/N=N/c3ncon3)nc2c1: 0

C4H4BrN (±0.7 kJ/mol):

C/C(Br)=C/C#N: 3
C/C(Br)=C\C#N: 0

C5H6ClFO3 (±1.9 kJ/mol):

O=C(CF)OC(=O)CCCl: 0
O=C(CCl)OC(=O)CCF: 0

C17H25NO4SSi (±1.4 kJ/mol):

C[C@@]1(S)C[C@@H]2CC[C@H]2C[C@H]1C(=O)Oc1nocc1C(=O)[Si](C)(C)C: 28
C[C@@]1(S)C[C@@H]2CC[C@H]2C[C@@H]1C(=O)Oc1nocc1C(=O)[Si](C)(C)C: 28
C[C@@]1(S)C[C@@H]2CC[C@@H]2C[C@@H]1C(=O)Oc1nocc1C(=O)[Si](C)(C)C: 2
C[C@@]1(S)C[C@@H]2CC[C@@H]2C[C@H]1C(=O)Oc1nocc1C(=O)[Si](C)(C)C: 0

C14H15N3O3 (±4 kJ/mol):

CC(=O)[C@@](N)(/C=N/O)c1cc(Oc2ccccc2)c[nH]1: 129
COCC(=O)[C@@H](N)c1ccnc(Oc2ccccc2)n1: 0

C8H13NO (±1.9 kJ/mol):

C#C[C@@H]1NCCC[C@H]1CO: 184
CCc1cc(C(C)C)no1: 91
Cc1cc(C(C)(C)C)no1: 84
CCn1cc(C)c(OC)c1: 75
CCOCc1c[nH]c(C)c1: 45
NC(=O)[C@@H]1CC[C@@H]2C[C@@H]2C1: 0

C7H8N2 (±0.8 kJ/mol):

C=CC/N=C\C=C/C#N: 19
C=CC/N=C\C=C\C#N: 17
C=CC/N=C/C=C/C#N: 1
C=CC/N=C/C=C\C#N: 0

C4H7NO2 (±0.7 kJ/mol):

O=CC/C=N\CO: 11
O=CC/C=N/CO: 0